Bond dissociation enthalpies (computed, gas phase, 298.15 K, some bonds left out, from a machine-learned potential, ±0.5 kcal/mol)

C#CC(=O)C=O

bond  radicals formed      bond dissociation enthalpy (kcal/mol)
C-C   C#C[C]=O + [CH]=O    70.0
C-H   C#CC(=O)[C]=O + [H]  88.2
C-C   [C]#C + O=[C]C=O     112.3
C-H   [C]#CC(=O)C=O + [H]  133.1

C#CCC(=O)C(=O)C#CC

bond  radicals formed               bond dissociation enthalpy (kcal/mol)
C-C   C#C[CH2] + CC#CC(=O)[C]=O     70.3
C-C   C#CC[C]=O + CC#C[C]=O         71.6
C-H   C#C[CH]C(=O)C(=O)C#CC + [H]   83.6
C-H   C#CCC(=O)C(=O)C#C[CH2] + [H]  90.0
C-C   C#CCC(=O)[C]=O + [C]#CC       114.0
C-C   [C]#C + [CH2]C(=O)C(=O)C#CC   115.8
C-C   [C]#CC(=O)C(=O)CC#C + [CH3]   127.9
C-H   [C]#CCC(=O)C(=O)C#CC + [H]    133.7

C=C(C)C(=O)C(=O)C(=O)OC

bond  radicals formed                    bond dissociation enthalpy (kcal/mol)
C-C   C=C(C)[C]=O + COC(=O)[C]=O         70.5
C-C   C=C(C)C(=O)[C]=O + CO[C]=O         74.8
C-C   C=[C]C + COC(=O)C(=O)[C]=O         86.5
C-O   C=C(C)C(=O)C(=O)[C]=O + C[O]       88.4
C-H   [CH2]C(=C)C(=O)C(=O)C(=O)OC + [H]  90.5
C-C   C=[C]C(=O)C(=O)C(=O)OC + [CH3]     99.1
C-H   [CH2]OC(=O)C(=O)C(=O)C(=C)C + [H]  100.0
C-H   [CH]=C(C)C(=O)C(=O)C(=O)OC + [H]   111.5

C=C(C)C(=O)C(=O)C(C)C

bond  radicals formed                  bond dissociation enthalpy (kcal/mol)
C-C   C=C(C)[C]=O + CC(C)[C]=O         72.1
C-C   C=C(C)C(=O)C(=O)[CH]C + [CH3]    79.0
C-C   C=C(C)C(=O)[C]=O + C[CH]C        80.1
C-H   C=C(C)C(=O)C(=O)[C](C)C + [H]    87.1
C-H   [CH2]C(=C)C(=O)C(=O)C(C)C + [H]  90.3
C-C   C=[C]C + CC(C)C(=O)[C]=O         92.4
C-C   C=[C]C(=O)C(=O)C(C)C + [CH3]     98.3
C-H   [CH2]C(C)C(=O)C(=O)C(=C)C + [H]  101.3
C-H   [CH]=C(C)C(=O)C(=O)C(C)C + [H]   110.9

C=C(C)C(=O)C(=O)c1ccc(C(F)(F)F)cc1

bond  radicals formed                               bond dissociation enthalpy (kcal/mol)
C-C   C=C(C)[C]=O + O=[C]c1ccc(C(F)(F)F)cc1         72.4
C-H   [CH2]C(=C)C(=O)C(=O)c1ccc(C(F)(F)F)cc1 + [H]  90.4
C-C   C=[C]C + O=[C]C(=O)c1ccc(C(F)(F)F)cc1         91.7
C-C   C=C(C)C(=O)[C]=O + FC(F)(F)c1cc[c]cc1         94.6
C-C   C=[C]C(=O)C(=O)c1ccc(C(F)(F)F)cc1 + [CH3]     99.4
C-C   C=C(C)C(=O)C(=O)c1cc[c]cc1 + F[C](F)F         109.5
C-H   [CH]=C(C)C(=O)C(=O)c1ccc(C(F)(F)F)cc1 + [H]   111.5
C-H   C=C(C)C(=O)C(=O)c1[c]cc(C(F)(F)F)cc1 + [H]    113.5
C-H   C=C(C)C(=O)C(=O)c1c[c]c(C(F)(F)F)cc1 + [H]    114.3
C-F   C=C(C)C(=O)C(=O)c1ccc([C](F)F)cc1 + [F]       116.4

C=C(C)C(=O)C=O

bond  radicals formed           bond dissociation enthalpy (kcal/mol)
C-C   C=C(C)[C]=O + [CH]=O      71.0
C-H   C=C(C)C(=O)[C]=O + [H]    86.2
C-H   [CH2]C(=C)C(=O)C=O + [H]  90.4
C-C   C=[C]C + O=[C]C=O         92.2
C-C   C=[C]C(=O)C=O + [CH3]     98.2
C-H   [CH]=C(C)C(=O)C=O + [H]   110.6

C=CC(=O)C(=O)S

bond  radicals formed          bond dissociation enthalpy (kcal/mol)
C-C   C=C[C]=O + O=[C]S        70.8
C-S   C=CC(=O)[C]=O + [SH]     74.0
S-H   C=CC(=O)C(=O)[S] + [H]   89.2
C-C   [CH]=C + O=[C]C(=O)S     98.7
C-H   C=[C]C(=O)C(=O)S + [H]   107.3
C-H   [CH]=CC(=O)C(=O)S + [H]  112.3

C=CC(=O)C(N)=O

bond  radicals formed          bond dissociation enthalpy (kcal/mol)
C-C   C=C[C]=O + N[C]=O        79.4
C-C   [CH]=C + NC(=O)[C]=O     100.2
C-N   C=CC(=O)[C]=O + [NH2]    100.8
C-H   [CH]=CC(=O)C(N)=O + [H]  111.0
C-H   C=[C]C(=O)C(N)=O + [H]   111.7
N-H   C=CC(=O)C([NH])=O + [H]  117.3